Bond dissociation enthalpy by substituent (computed, gas phase, 298.15 K, from a machine-learned potential, ±0.03 eV):

| substituent | molecule | product | bond dissociation enthalpy (eV) |
| --- | --- | --- | --- |
| carbamoyl | CS(=O)(=O)c1cccc(CCC(N)=O)c1 | CS(=O)(=O)c1cccc([CH]CC(N)=O)c1 + [H] | 3.898 |
| H | CCc1cccc(S(C)(=O)=O)c1 | C[CH]c1cccc(S(C)(=O)=O)c1 + [H] | 3.801 |
| carboxy | CS(=O)(=O)c1cccc(CCC(=O)O)c1 | CS(=O)(=O)c1cccc([CH]CC(=O)O)c1 + [H] | 3.856 |
| hydroxymethyl | CS(=O)(=O)c1cccc(CCCO)c1 | CS(=O)(=O)c1cccc([CH]CCO)c1 + [H] | 3.844 |
| amino | CS(=O)(=O)c1cccc(CCN)c1 | CS(=O)(=O)c1cccc([CH]CN)c1 + [H] | 3.894 |
| trifluoromethyl | CS(=O)(=O)c1cccc(CCC(F)(F)F)c1 | CS(=O)(=O)c1cccc([CH]CC(F)(F)F)c1 + [H] | 3.866 |
| tert-butyl | CC(C)(C)CCc1cccc(S(C)(=O)=O)c1 | CC(C)(C)C[CH]c1cccc(S(C)(=O)=O)c1 + [H] | 3.804 |
| cyano | CS(=O)(=O)c1cccc(CCC#N)c1 | CS(=O)(=O)c1cccc([CH]CC#N)c1 + [H] | 3.923 |